Calculated reaction energies (isolated molecules, 298.15 K, ±1 kcal/mol):

| reaction | reaction enthalpy (kcal/mol) |
| --- | --- |
| CC1C(C#Cc2ncoc2O)CC1(Cl)P(C)C + nitric acid (O[N+](=O)[O-]) → CC1C(C#Cc2nc([N+](=O)[O-])oc2O)CC1(Cl)P(C)C + water (O) | -19.4 |
| CC1C(C#Cc2ncoc2O)CC1(Cl)P(C)C + hydrogen ([H][H]) → CC(C#Cc1ncoc1O)C(C)C(Cl)P(C)C | -28.5 |